# Bonds broken and formed (calculated, gas phase, 298.15 K, bond dissociation enthalpies in kJ/mol, ±2 kJ/mol)

C=CCC(=S)c1ccc(F)cc1 + N -> C=CCC(N)=S + Fc1ccccc1
Broken: C-C in C=CCC(=S)c1ccc(F)cc1 417.1, N-H in N 448.6
Formed: C-N in C=CCC(N)=S 413.7, C-H in Fc1ccccc1 475.6
ΔH = 865.7 - 889.3 = -23.6 kJ/mol

C#CCC=CC=CC + OO -> C#CCC=CC=CCO + O
Broken: C-H in C#CCC=CC=CC 343.6, O-O in OO 209.5
Formed: C-O in C#CCC=CC=CCO 310.2, H-O in O 496.4
ΔH = 553.1 - 806.6 = -253.5 kJ/mol

C=CCC=CNCC=C + C -> C=CCC + C=CCC=CN
Broken: C-N in C=CCC=CNCC=C 229.6, C-H in C 438.0
Formed: C-C in C=CCC 313.6, N-H in C=CCC=CN 364.2
ΔH = 667.6 - 677.8 = -10.2 kJ/mol